# Geometry (computed, gas phase, Å, at the energy minimum)

34
C14H17N3
H -2.8923 -0.2105 -1.0795
C -1.0777 0.9151 -0.7714
H 4.3336 0.2305 2.2153
C 0.1502 0.9066 0.1053
H 1.5071 0.4244 -1.4795
N 3.5773 0.7924 2.5688
C -0.5882 -3.3652 -2.1262
H -0.6365 -1.8567 1.3472
H -0.5516 -3.8286 -3.1040
C -1.8604 2.2292 -0.6634
C 1.1832 1.0859 2.2960
H 3.5026 0.3368 -0.0490
C -0.6516 -2.2606 0.3439
H 0.5349 -3.9775 0.8485
H -0.8972 1.3623 1.9297
N -1.1178 3.4371 -0.9912
H -2.3271 -0.2011 0.5879
H -0.7923 3.3949 -1.9486
C 0.0624 1.1397 1.4791
N 0.0552 -4.0096 -1.1490
C -1.3196 -1.5928 -0.6785
H -2.7308 2.1753 -1.3199
H -2.2472 2.3354 0.3525
H 1.0879 1.2767 3.3575
C 1.4081 0.6203 -0.4191
C -2.0008 -0.2755 -0.4517
C -1.2782 -2.1738 -1.9436
C 2.4386 0.7911 1.7592
H -1.7807 -1.7074 -2.7813
C 2.5379 0.5623 0.3873
C 0.0110 -3.4488 0.0623
H -0.2896 3.4964 -0.4115
H 3.3946 0.5862 3.5366
H -0.7446 0.8095 -1.8097

Structure: NC[C@H](Cc1ccncc1)c1ccc(N)cc1

16
C3H10ClNSi
Si -2.2909 -1.0907 0.4759
H -0.3992 1.2520 -0.1186
H 1.3942 0.3964 -1.6355
H 2.1083 -0.4627 -0.2798
N 2.3462 1.5981 -0.2392
C 1.5466 0.4319 -0.5542
H 0.0008 -1.7789 -0.1376
Cl 0.3731 0.3543 1.8883
H 1.8720 2.4453 -0.5235
H -0.7510 -0.8353 -1.4124
H -3.0851 -2.0414 -0.3285
C -0.6041 -0.8890 -0.3291
H -2.1890 -1.6040 1.8518
C 0.1701 0.3469 0.0946
H -2.9783 0.2171 0.4871
H 2.4863 1.6599 0.7608

Structure: NC[C@H](Cl)C[SiH3]

26
C10H11ClF3N
C 1.4004 -0.0013 2.2677
H -2.0423 0.3218 1.9252
H -1.2722 2.1202 -2.4085
C 0.0094 0.5752 2.4596
H 2.0990 0.5921 2.8648
H 0.0991 -1.9475 0.0409
C 0.0525 -0.9519 -1.8612
Cl -0.4140 0.5058 4.2111
C -0.9671 1.2340 -1.8715
H -1.7278 1.9164 0.0092
H -1.1137 -1.1781 1.9764
C -0.2026 -1.0608 -0.5003
H 0.5398 -1.7573 -2.3910
F 0.0041 -0.8378 -4.6317
F -0.8874 1.1247 -4.6348
H 1.2541 -1.5670 3.5567
H 2.3368 -1.8080 2.3698
F 1.2027 0.8911 -4.1863
H 1.6668 0.1317 1.2177
C -0.3305 0.1973 -2.5443
H 0.0260 1.6356 2.2140
N 1.4224 -1.4269 2.5684
C -0.0082 0.3413 -4.0006
C -1.0862 -0.1346 1.6703
C -0.8412 -0.0304 0.1897
C -1.2201 1.1144 -0.5113

Structure: NC[C@H](Cl)Cc1ccc(C(F)(F)F)cc1